# Enthalpies of isomers of C10H10N2S2, calculated (isolated molecules, 298.15 K, from a machine-learned potential, ±0.6 kcal/mol)

isomer: enthalpy above the lowest of these (kcal/mol)
- C#C[C@]1(/N=C/c2ccsn2)CCCS1: 58.8
- CSc1c(S)ccc2c(N)cncc12: 0.0